# Bond strengths, computed (gas phase, 298.15 K, machine-learned potential, ±0.4 kcal/mol)

## CC1=CC1

| bond | radicals formed | bond dissociation enthalpy (kcal/mol) |
| --- | --- | --- |
| C-C | [CH3] (methyl radical) + [C]1=CC1 | 102.1 |
| C-H | [CH2]C1=CC1 + [H] (hydrogen atom) | 86.4 |
| C-H | CC1=[C]C1 + [H] (hydrogen atom) | 108.2 |
| C-H | CC1=C[CH]1 + [H] (hydrogen atom) | 99.1 |

## CC1=CC1C

| bond | radicals formed | bond dissociation enthalpy (kcal/mol) |
| --- | --- | --- |
| C-C | [CH3] (methyl radical) + CC1[C]=C1 | 100.5 |
| C-C | CC1=C[CH]1 + [CH3] (methyl radical) | 89.2 |
| C-H | [CH2]C1=CC1C + [H] (hydrogen atom) | 86.5 |
| C-H | CC1=[C]C1C + [H] (hydrogen atom) | 106.7 |
| C-H | C[C]1C=C1C + [H] (hydrogen atom) | 98.1 |
| C-H | [CH2]C1C=C1C + [H] (hydrogen atom) | 96.6 |

## CC1=CC1CC#N

| bond | radicals formed | bond dissociation enthalpy (kcal/mol) |
| --- | --- | --- |
| C-C | [CH3] (methyl radical) + N#CCC1[C]=C1 | 103.2 |
| C-C | CC1=C[CH]1 + [CH2]C#N | 84.1 |
| C-C | [CH2]C1C=C1C + [C]#N | 117.5 |
| C-H | [CH2]C1=CC1CC#N + [H] (hydrogen atom) | 87.7 |
| C-H | CC1=[C]C1CC#N + [H] (hydrogen atom) | 108.4 |
| C-H | CC1=C[C]1CC#N + [H] (hydrogen atom) | 99.5 |
| C-H | CC1=CC1[CH]C#N + [H] (hydrogen atom) | 88.8 |